## Reaction energies, computed (gas phase, 298.15 K, ±0.04 eV)

reaction: heat of reaction (eV)
C=C(C)CC(=O)ON=Cc1ccc(C)cc1 + chlorine (ClCl) = C=C(C)CC(=O)ON=Cc1ccc(CCl)cc1 + hydrogen chloride (Cl): -1.159